# Bond lengths and angles (computed, isolated molecules, atoms numbered as in the SMILES, hydrogens last)

## COC(=O)c1ccc2c(NC(C)=O)c[nH]c2c1

bond	length (Å)
C1-O2	1.430
O2-C3	1.344
C3=O4	1.208
C3-C5	1.483
C5:C6	1.410
C6:C7	1.380
C7:C8	1.402
C8:C9	1.430
C9-N10	1.397
N10-C11	1.363
C11-C12	1.508
C11=O13	1.218
C9:C14	1.372
C14:N15	1.379
N15:C16	1.369
C16:C17	1.390
C17:C5	1.388
C16:C8	1.413

angle	value (degrees)
C1-O2-C3	114.2
O2-C3-O4	122.9
O2-C3-C5	112.6
O4-C3-C5	124.5
C3-C5-C6	121.7
C3-C5-C17	117.0
C6-C5-C17	121.3
C5-C6-C7	120.8
C6-C7-C8	119.0
C7-C8-C9	134.2
C7-C8-C16	119.3
C9-C8-C16	106.5
C8-C9-N10	123.6
C8-C9-C14	107.7

## COC(=O)c1ccc2c(O)c[nH]c2c1

bond	length (Å)
C1-O2	1.430
O2-C3	1.344
C3=O4	1.208
C3-C5	1.483
C5:C6	1.411
C6:C7	1.380
C7:C8	1.403
C8:C9	1.426
C9-O10	1.363
C9:C11	1.366
C11:N12	1.383
N12:C13	1.368
C13:C14	1.390
C14:C5	1.387
C13:C8	1.415

angle	value (degrees)
C1-O2-C3	114.3
O2-C3-O4	122.9
O2-C3-C5	112.6
O4-C3-C5	124.5
C3-C5-C6	121.6
C3-C5-C14	117.0
C6-C5-C14	121.4
C5-C6-C7	120.7
C6-C7-C8	119.0
C7-C8-C9	134.2
C7-C8-C13	119.5
C9-C8-C13	106.3
C8-C9-O10	127.8
C8-C9-C11	107.9

## COC(=O)c1ccc2c(OC(C)=O)c[nH]c2c1

bond	length (Å)
C1-O2	1.430
O2-C3	1.343
C3=O4	1.208
C3-C5	1.484
C5:C6	1.412
C6:C7	1.380
C7:C8	1.401
C8:C9	1.425
C9-O10	1.377
O10-C11	1.354
C11-C12	1.498
C11=O13	1.201
C9:C14	1.371
C14:N15	1.379
N15:C16	1.371
C16:C17	1.390
C17:C5	1.387
C16:C8	1.411

angle	value (degrees)
C1-O2-C3	114.2
O2-C3-O4	122.9
O2-C3-C5	112.7
O4-C3-C5	124.4
C3-C5-C6	121.8
C3-C5-C17	116.8
C6-C5-C17	121.4
C5-C6-C7	120.8
C6-C7-C8	118.6
C7-C8-C9	134.1
C7-C8-C16	119.8
C9-C8-C16	106.1
C8-C9-O10	119.8
C8-C9-C14	108.5

## COC(=O)c1ccc2c(SC)c[nH]c2c1

bond	length (Å)
C1-O2	1.430
O2-C3	1.343
C3=O4	1.208
C3-C5	1.484
C5:C6	1.410
C6:C7	1.381
C7:C8	1.400
C8:C9	1.436
C9-S10	1.746
S10-C11	1.809
C9:C12	1.372
C12:N13	1.371
N13:C14	1.377
C14:C15	1.389
C15:C5	1.388
C14:C8	1.411

angle	value (degrees)
C1-O2-C3	114.3
O2-C3-O4	122.9
O2-C3-C5	112.6
O4-C3-C5	124.5
C3-C5-C6	121.7
C3-C5-C15	116.9
C6-C5-C15	121.4
C5-C6-C7	120.9
C6-C7-C8	118.8
C7-C8-C9	133.6
C7-C8-C14	119.5
C9-C8-C14	107.0
C8-C9-S10	127.2
C8-C9-C12	106.6